# Calculated reaction enthalpies from bond strengths (isolated molecules, 298.15 K, bond dissociation enthalpies in kcal/mol, ±0.5 kcal/mol)

FC(F)(F)OC(Cl)C[SiH3] + Cl (hydrogen chloride) → FC(F)(F)OC(Cl)Cl + C[SiH3]: ΔH 12.7 kcal/mol
  broken: C-C in FC(F)(F)OC(Cl)C[SiH3] 89.0, Cl-H in Cl (hydrogen chloride) 103.0
  formed: C-Cl in FC(F)(F)OC(Cl)Cl 77.8, C-H in C[SiH3] 101.5